Conformers, computed (isolated molecules, atoms numbered as in the SMILES, hydrogens last, ±0.4 kJ/mol):

**CO/C=C\C(=O)OCN**

conformer	shape	relative energy (kJ/mol)
1	C1-O2-C3-C4 -179°; C3-C4-C5-O6 0°; C4-C5-O7-C8 180°; C5-O7-C8-N9 -180°; O7-C8-N9-H17 -60°	0.0
2	C1-O2-C3-C4 179°; C3-C4-C5-O6 178°; C4-C5-O7-C8 180°; C5-O7-C8-N9 180°; O7-C8-N9-H17 -60°	0.6
3	C1-O2-C3-C4 17°; C3-C4-C5-O6 22°; C4-C5-O7-C8 -176°; C5-O7-C8-N9 177°; O7-C8-N9-H17 -62°	2.0

**C=C(C)C(=O)C(=O)CF**

conformer	shape	relative energy (kJ/mol)
1	C1-C2-C4-O5 169°; C2-C4-C6-O7 -26°; C4-C6-C8-F9 -178°	0.0
2	C1-C2-C4-O5 -177°; C2-C4-C6-O7 56°; C4-C6-C8-F9 41°	1.1
3	C1-C2-C4-O5 17°; C2-C4-C6-O7 21°; C4-C6-C8-F9 177°	8.8
4	C1-C2-C4-O5 7°; C2-C4-C6-O7 54°; C4-C6-C8-F9 43°	9.8

**CC#C/C=C/C=C/C=C\NC(C)=O**

conformer	shape	relative energy (kJ/mol)
1	C4-C5-C6-C7 180°; C6-C7-C8-C9 -180°; C8-C9-N10-C11 -179°; C9-N10-C11-C12 179°	0.0
2	C4-C5-C6-C7 180°; C6-C7-C8-C9 -180°; C8-C9-N10-C11 -180°; C9-N10-C11-C12 178°	0.0
3	C4-C5-C6-C7 180°; C6-C7-C8-C9 180°; C8-C9-N10-C11 -180°; C9-N10-C11-C12 0°	5.1
4	C4-C5-C6-C7 -180°; C6-C7-C8-C9 -180°; C8-C9-N10-C11 180°; C9-N10-C11-C12 0°	5.1
5	C4-C5-C6-C7 179°; C6-C7-C8-C9 -36°; C8-C9-N10-C11 -178°; C9-N10-C11-C12 178°	8.4

**CC#C/C=C/C=C\C=C/NC(C)=O**

conformer	shape	relative energy (kJ/mol)
1	C4-C5-C6-C7 -180°; C6-C7-C8-C9 180°; C8-C9-N10-C11 180°; C9-N10-C11-C12 -178°	0.0
2	C4-C5-C6-C7 -171°; C6-C7-C8-C9 48°; C8-C9-N10-C11 -179°; C9-N10-C11-C12 -179°	1.3
3	C4-C5-C6-C7 -180°; C6-C7-C8-C9 -180°; C8-C9-N10-C11 179°; C9-N10-C11-C12 0°	5.0
4	C4-C5-C6-C7 -175°; C6-C7-C8-C9 51°; C8-C9-N10-C11 178°; C9-N10-C11-C12 2°	11.7

**CC#C/C=C/C=C\C=C\NC(C)=O**

conformer	shape	relative energy (kJ/mol)
1	C4-C5-C6-C7 180°; C6-C7-C8-C9 180°; C8-C9-N10-C11 179°; C9-N10-C11-C12 -178°	0.0
2	C4-C5-C6-C7 180°; C6-C7-C8-C9 180°; C8-C9-N10-C11 180°; C9-N10-C11-C12 0°	5.4
3	C4-C5-C6-C7 -180°; C6-C7-C8-C9 179°; C8-C9-N10-C11 -1°; C9-N10-C11-C12 -178°	7.5
4	C4-C5-C6-C7 -39°; C6-C7-C8-C9 177°; C8-C9-N10-C11 -180°; C9-N10-C11-C12 178°	13.9
5	C4-C5-C6-C7 -174°; C6-C7-C8-C9 38°; C8-C9-N10-C11 -177°; C9-N10-C11-C12 177°	15.0

**CC#Cc1ccnc(CCO)n1**

conformer	shape	relative energy (kJ/mol)
1	N7-C8-C9-C10 -159°; C8-C9-C10-O11 -68°; C9-C10-O11-H22 61°; hydrogen bond O11-H···N12 2.09 Å	0.0
2	N7-C8-C9-C10 159°; C8-C9-C10-O11 68°; C9-C10-O11-H22 -61°; hydrogen bond O11-H···N12 2.08 Å	0.0
3	N7-C8-C9-C10 -25°; C8-C9-C10-O11 69°; C9-C10-O11-H22 -59°; hydrogen bond O11-H···N7 2.07 Å	1.1
4	N7-C8-C9-C10 -25°; C8-C9-C10-O11 69°; C9-C10-O11-H22 -59°; hydrogen bond O11-H···N7 2.07 Å	1.1
5	N7-C8-C9-C10 -24°; C8-C9-C10-O11 69°; C9-C10-O11-H22 -60°; hydrogen bond O11-H···N7 2.08 Å	1.1